## Calculated conformers (gas phase, atoms numbered as in the SMILES, hydrogens last, machine-learned potential, ±0.1 kcal/mol)

### CC(=O)[C@@H](C=O)/C=C\C(C)(C)C

conformer: shape, relative energy (kcal/mol)
- 1: C1-C2-C4-C5 113°; C2-C4-C5-O6 -118°; C2-C4-C7-C8 136°; C7-C8-C9-C10 58°, 0.00
- 2: C1-C2-C4-C5 92°; C2-C4-C5-O6 -111°; C2-C4-C7-C8 158°; C7-C8-C9-C10 110°, 0.13
- 3: C1-C2-C4-C5 -89°; C2-C4-C5-O6 104°; C2-C4-C7-C8 94°; C7-C8-C9-C10 -169°, 0.37
- 4: C1-C2-C4-C5 -80°; C2-C4-C5-O6 107°; C2-C4-C7-C8 78°; C7-C8-C9-C10 145°, 0.48

### CC(=O)[C@@H](C=O)/C=C/C(F)F

- 1: C1-C2-C4-C5 78°; C2-C4-C5-O6 -2°; C2-C4-C7-C8 147°; C7-C8-C9-F10 -119°, 0.00
- 2: C1-C2-C4-C5 86°; C2-C4-C5-O6 -92°; C2-C4-C7-C8 131°; C7-C8-C9-F10 -9°, 0.39
- 3: C1-C2-C4-C5 -99°; C2-C4-C5-O6 119°; C2-C4-C7-C8 107°; C7-C8-C9-F10 126°, 0.48
- 4: C1-C2-C4-C5 139°; C2-C4-C5-O6 -134°; C2-C4-C7-C8 -28°; C7-C8-C9-F10 123°, 0.50

### CC(=O)[C@@H](C=O)/C=C\C(F)F

- 1: C1-C2-C4-C5 78°; C2-C4-C5-O6 -3°; C2-C4-C7-C8 155°; C7-C8-C9-F10 14°, 0.00
- 2: C1-C2-C4-C5 80°; C2-C4-C5-O6 -74°; C2-C4-C7-C8 160°; C7-C8-C9-F10 151°, 0.24
- 3: C1-C2-C4-C5 -56°; C2-C4-C5-O6 104°; C2-C4-C7-C8 75°; C7-C8-C9-F10 119°, 0.34
- 4: C1-C2-C4-C5 157°; C2-C4-C5-O6 130°; C2-C4-C7-C8 113°; C7-C8-C9-F10 -73°, 0.48
- 5: C1-C2-C4-C5 159°; C2-C4-C5-O6 129°; C2-C4-C7-C8 105°; C7-C8-C9-F10 -19°, 0.50

### CC(=O)[C@@H](C=O)/C=C/CN

- 1: C1-C2-C4-C5 150°; C2-C4-C5-O6 -129°; C2-C4-C7-C8 -36°; C7-C8-C9-N10 5°; C8-C9-N10-H20 -173°, 0.00
- 2: C1-C2-C4-C5 75°; C2-C4-C5-O6 3°; C2-C4-C7-C8 138°; C7-C8-C9-N10 123°; C8-C9-N10-H20 174°, 0.02
- 3: C1-C2-C4-C5 120°; C2-C4-C5-O6 -121°; C2-C4-C7-C8 132°; C7-C8-C9-N10 118°; C8-C9-N10-H20 64°, 0.09
- 4: C1-C2-C4-C5 76°; C2-C4-C5-O6 1°; C2-C4-C7-C8 140°; C7-C8-C9-N10 -123°; C8-C9-N10-H20 68°, 0.16
- 5: C1-C2-C4-C5 74°; C2-C4-C5-O6 3°; C2-C4-C7-C8 136°; C7-C8-C9-N10 116°; C8-C9-N10-H20 63°, 0.46

### CC(=O)[C@@H](C=O)/C=C\CN

- 1: C1-C2-C4-C5 135°; C2-C4-C5-O6 -149°; C2-C4-C7-C8 141°; C7-C8-C9-N10 86°; C8-C9-N10-H20 58°, 0.00
- 2: C1-C2-C4-C5 129°; C2-C4-C5-O6 -146°; C2-C4-C7-C8 149°; C7-C8-C9-N10 1°; C8-C9-N10-H20 -177°; hydrogen bond N10-H···O6 2.27 Å, 0.16
- 3: C1-C2-C4-C5 135°; C2-C4-C5-O6 -147°; C2-C4-C7-C8 143°; C7-C8-C9-N10 93°; C8-C9-N10-H20 175°, 0.18
- 4: C1-C2-C4-C5 76°; C2-C4-C5-O6 2°; C2-C4-C7-C8 141°; C7-C8-C9-N10 67°; C8-C9-N10-H20 176°, 0.29
- 5: C1-C2-C4-C5 -100°; C2-C4-C5-O6 119°; C2-C4-C7-C8 65°; C7-C8-C9-N10 -114°; C8-C9-N10-H20 -61°, 0.44

### CC(=O)[C@@H](C=O)/C=C\F

- 1: C1-C2-C4-C5 76°; C2-C4-C5-O6 -4°; C2-C4-C7-C8 155°, 0.00
- 2: C1-C2-C4-C5 -117°; C2-C4-C5-O6 128°; C2-C4-C7-C8 74°, 0.17
- 3: C1-C2-C4-C5 166°; C2-C4-C5-O6 125°; C2-C4-C7-C8 94°, 0.30
- 4: C1-C2-C4-C5 -55°; C2-C4-C5-O6 -15°; C2-C4-C7-C8 -94°, 1.73
- 5: C1-C2-C4-C5 82°; C2-C4-C5-O6 118°; C2-C4-C7-C8 114°, 1.84